Calculated effects of one substituent (isolated molecules, 298.15 K, machine-learned potential, ±2 kJ/mol)

**Bond dissociation enthalpy**

substituent      molecule        product                  bond dissociation enthalpy (kJ/mol)
acetyl           CC(=O)CNCC=O    CC(=O)[CH]NCC=O + [H]    323
cyano            N#CCNCC=O       N#C[CH]NCC=O + [H]       343
phenyl           O=CCNCc1ccccc1  O=CCN[CH]c1ccccc1 + [H]  347
methylthio       CSCNCC=O        CS[CH]NCC=O + [H]        379
cyclopropyl      O=CCNCC1CC1     O=CCN[CH]C1CC1 + [H]     382
trifluoromethyl  O=CCNCC(F)(F)F  O=CCN[CH]C(F)(F)F + [H]  383
tert-butyl       CC(C)(C)CNCC=O  CC(C)(C)[CH]NCC=O + [H]  385
aminomethyl      NCCNCC=O        NC[CH]NCC=O + [H]        385
H                CNCC=O          [CH2]NCC=O + [H]         386
isopropyl        CC(C)CNCC=O     CC(C)[CH]NCC=O + [H]     387
methoxy          COCNCC=O        CO[CH]NCC=O + [H]        394
fluoro           O=CCNCF         O=CCN[CH]F + [H]         412

substituent       molecule        product                   bond dissociation enthalpy (kJ/mol)
ethyl             CCCSC           [CH2]SCCC + [H]           390
propargyl         C#CCCSC         C#CCCS[CH2] + [H]         391
trimethylsilyl    CSC[Si](C)(C)C  [CH2]SC[Si](C)(C)C + [H]  391
methoxymethyl     COCCSC          [CH2]SCCOC + [H]          391
isopropenyl       C=C(C)CSC       [CH2]SCC(=C)C + [H]       393
4-methylphenyl    CSCc1ccc(C)cc1  [CH2]SCc1ccc(C)cc1 + [H]  394
oxiranyl          CSCC1CO1        [CH2]SCC1CO1 + [H]        394
4-pyridyl         CSCc1ccncc1     [CH2]SCc1ccncc1 + [H]     395
mercapto          CSCS            [CH2]SCS + [H]            396
carbamoyl         CSCC(N)=O       [CH2]SCC(N)=O + [H]       397
phenoxy           CSCOc1ccccc1    [CH2]SCOc1ccccc1 + [H]    397
trifluoromethoxy  CSCOC(F)(F)F    [CH2]SCOC(F)(F)F + [H]    401

**Proton affinity**

substituent  molecule                       product                            proton affinity (kJ/mol)
formyl       CCCNS(=O)(=O)c1cccc(C=O)c1     CCCNS(=O)(=[OH+])c1cccc(C=O)c1     821
fluoro       CCCNS(=O)(=O)c1cccc(F)c1       CCCNS(=O)(=[OH+])c1cccc(F)c1       825
acetyl       CCCNS(=O)(=O)c1cccc(C(C)=O)c1  CCCNS(=O)(=[OH+])c1cccc(C(C)=O)c1  834
mercapto     CCCNS(=O)(=O)c1cccc(S)c1       CCCNS(=O)(=[OH+])c1cccc(S)c1       835
ethynyl      C#Cc1cccc(S(=O)(=O)NCCC)c1     C#Cc1cccc(S(=O)(=[OH+])NCCC)c1     835
methylthio   CCCNS(=O)(=O)c1cccc(SC)c1      CCCNS(=O)(=[OH+])c1cccc(SC)c1      842
methoxy      CCCNS(=O)(=O)c1cccc(OC)c1      CCCNS(=O)(=[OH+])c1cccc(OC)c1      845
methyl       CCCNS(=O)(=O)c1cccc(C)c1       CCCNS(=O)(=[OH+])c1cccc(C)c1       846
isopropyl    CCCNS(=O)(=O)c1cccc(C(C)C)c1   CCCNS(=O)(=[OH+])c1cccc(C(C)C)c1   849
cyclopropyl  CCCNS(=O)(=O)c1cccc(C2CC2)c1   CCCNS(=O)(=[OH+])c1cccc(C2CC2)c1   851
amino        CCCNS(=O)(=O)c1cccc(N)c1       CCCNS(=O)(=[OH+])c1cccc(N)c1       851
aminomethyl  CCCNS(=O)(=O)c1cccc(CN)c1      CCCNS(=O)(=[OH+])c1cccc(CN)c1      852